## Bond lengths and angles of C=C[C@H]1CCCCN1[Si](C)(C)C, calculated (gas phase, atoms numbered as in the SMILES, hydrogens last)

bond	length (Å)
C1=C2	1.331
C2-C3	1.513
C3-C4	1.535
C4-C5	1.523
C5-C6	1.523
C6-C7	1.522
C7-N8	1.459
N8-Si9	1.722
Si9-C10	1.872
Si9-C11	1.864
Si9-C12	1.870
N8-C3	1.454

angle	value (degrees)
C1-C2-C3	125.5
C2-C3-C4	111.0
C2-C3-N8	114.0
C4-C3-N8	110.8
C3-C4-C5	111.6
C4-C5-C6	109.8
C5-C6-C7	109.6
C6-C7-N8	111.9
C7-N8-Si9	119.5
C7-N8-C3	115.0
Si9-N8-C3	125.2
N8-Si9-C10	111.3
N8-Si9-C11	108.8
N8-Si9-C12	110.1